Computed reaction thermochemistry (isolated molecules, 298.15 K, from a machine-learned potential, ±0.6 kcal/mol)

reaction	type	reaction enthalpy (kcal/mol)
COC(O)CCC(C)=O + water, O = COC(O)CCC(C)(O)O	hydration of the carbonyl group	-4.2
COC(O)CCC(C)=O = COC(=O)CCC(C)=O + hydrogen, [H][H]	loss of hydrogen from the alcohol	2.4
COC(O)CCC(C)=O + hydroxylamine, NO = COC(O)CCC(C)=NO + water, O	oxime formation	-8.1
COC(O)CCC(C)=O + methylamine, CN = CN=C(C)CCC(O)OC + water, O	imine formation with methylamine	-1.5
COC(O)CCC(C)=O + chlorine, ClCl = COC(O)C(Cl)CC(C)=O + hydrogen chloride, Cl	chlorination of a saturated carbon	-27.7
COC(O)CCC(C)=O + methane, C = 2-butanone, CCC(C)=O + COC(C)O	exchange of groups with methane	4.8
COC(O)CCC(C)=O + chlorine, ClCl = COC(O)CCC(=O)CCl + hydrogen chloride, Cl	chlorination of a saturated carbon	-24.0
COC(O)CCC(C)=O + hydrogen, [H][H] = COC(O)CCC(C)O	hydrogenation of the C=O bond	-12.2
COC(O)CCCl + chlorine, ClCl = COC(O)(Cl)CCCl + hydrogen chloride, Cl	chlorination of a saturated carbon	-33.0
COC(O)CCCl = COC(=O)CCCl + hydrogen, [H][H]	loss of hydrogen from the alcohol	2.3
COC(O)CCCl = C=CC(O)OC + hydrogen chloride, Cl	loss of hydrogen chloride	16.6
COC(O)CCCl + methane, C = CCC(O)OC + chloromethane, CCl	exchange of groups with methane	4.5
COC(O)CCCl = COC=CCCl + water, O	loss of water	15.4
COC(O)CCCl + chlorine, ClCl = COC(O)CC(Cl)Cl + hydrogen chloride, Cl	chlorination of a saturated carbon	-27.3
COC(O)CCCl + water, O = COC(O)CCO + hydrogen chloride, Cl	exchange of chlorine for hydroxyl	4.4
COC(O)CCCl + methane, C = chloroethane, CCCl + COC(C)O	exchange of groups with methane	2.4
COC(O)CN + chlorine, ClCl = NCC(O)OCCl + hydrogen chloride, Cl	chlorination of a saturated carbon	-29.7
COC(O)CN + chlorine, ClCl = COC(O)C(N)Cl + hydrogen chloride, Cl	chlorination of a saturated carbon	-33.6
COC(O)CN = COC(=O)CN + hydrogen, [H][H]	loss of hydrogen from the alcohol	4.4
COC(O)CN + methane, C = ethylamine, CCN + COCO	exchange of groups with methane	11.2
COC(O)CN + methane, C = methylamine, CN + COC(C)O	exchange of groups with methane	7.3
COC(O)CN = COC=CN + water, O	loss of water	15.9
COC(O)CO + chlorine, ClCl = COC(O)(Cl)CO + hydrogen chloride, Cl	chlorination of a saturated carbon	-34.7
COC(O)CO + methane, C = methanol, CO + COC(C)O	exchange of groups with methane	7.1
COC(O)CO = C=C(O)OC + water, O	loss of water	6.9
COC(O)CO + methane, C = ethanol, CCO + COCO	exchange of groups with methane	9.9
COC(O)CO = COC(=O)CO + hydrogen, [H][H]	loss of hydrogen from the alcohol	3.3
COC(O)CO + chlorine, ClCl = OCC(O)OCCl + hydrogen chloride, Cl	chlorination of a saturated carbon	-29.9
COC(O)CO = COC=CO + water, O	loss of water	15.6
COC(O)CO = COC(O)C=O + hydrogen, [H][H]	loss of hydrogen from the alcohol	22.1
COC(O)CP(C)C + chlorine, ClCl = COC(O)CP(C)CCl + hydrogen chloride, Cl	chlorination of a saturated carbon	-26.8
COC(O)CP(C)C + chlorine, ClCl = COC(O)(Cl)CP(C)C + hydrogen chloride, Cl	chlorination of a saturated carbon	-34.0
COC(O)CP(C)C = COC(=O)CP(C)C + hydrogen, [H][H]	loss of hydrogen from the alcohol	1.5
COC(O)CP(C)C + methane, C = COC(C)O + CP(C)C	exchange of groups with methane	2.8
COC(O)CP(C)C = COC=CP(C)C + water, O	loss of water	14.0
COC(O)CP(C)C + methane, C = CCP(C)C + COCO	exchange of groups with methane	9.9
COC(O)CS(C)(=O)=O + chlorine, ClCl = COC(O)C(Cl)S(C)(=O)=O + hydrogen chloride, Cl	chlorination of a saturated carbon	-24.2
COC(O)CS(C)(=O)=O + methane, C = CCS(C)(=O)=O + COCO	exchange of groups with methane	9.7
COC(O)CS(C)(=O)=O + methane, C = COC(C)O + dimethyl sulfone, CS(C)(=O)=O	exchange of groups with methane	4.6
COC(O)CS(C)(=O)=O + chlorine, ClCl = COC(O)(Cl)CS(C)(=O)=O + hydrogen chloride, Cl	chlorination of a saturated carbon	-32.3
COC(O)CS(C)(=O)=O = COC=CS(C)(=O)=O + water, O	loss of water	17.0
COC(O)CS(C)(=O)=O = COC(=O)CS(C)(=O)=O + hydrogen, [H][H]	loss of hydrogen from the alcohol	6.4
COC(O)CSC + hydrogen peroxide, OO = COC(O)CS(C)=O + water, O	oxidation of the sulfur atom with hydrogen peroxide	-52.7
COC(O)CSC + methane, C = CCSC + COCO	exchange of groups with methane	10.2
COC(O)CSC + chlorine, ClCl = COC(O)(Cl)CSC + hydrogen chloride, Cl	chlorination of a saturated carbon	-33.3
COC(O)CSC + chlorine, ClCl = COC(O)CSCCl + hydrogen chloride, Cl	chlorination of a saturated carbon	-26.1
COC(O)CSC + methane, C = COC(C)O + dimethyl sulfide, CSC	exchange of groups with methane	4.8
COC(O)CSC = COC=CSC + water, O	loss of water	18.4
COC(O)CSC = COC(=O)CSC + hydrogen, [H][H]	loss of hydrogen from the alcohol	4.6
COCC(O)(OC)OC = COC=C(OC)OC + water, O	loss of water	24.8
COCC(O)(OC)OC + chlorine, ClCl = COCC(O)(OC)OCCl + hydrogen chloride, Cl	chlorination of a saturated carbon	-30.7
COCC(O)(OC)OC + methane, C = CCOC + COC(O)OC	exchange of groups with methane	5.8
COCC(O)(OC)OC + chlorine, ClCl = COC(Cl)C(O)(OC)OC + hydrogen chloride, Cl	chlorination of a saturated carbon	-31.2
COCC(O)(OC)OC + methane, C = dimethyl ether, COC + COC(C)(O)OC	exchange of groups with methane	3.8